Computed reaction energies (isolated molecules, 298.15 K, from a machine-learned potential, ±2 kJ/mol)

reaction: reaction enthalpy (kJ/mol) | ΔG (kJ/mol)
C=CC([SiH3])S(C)=O + C=CC=C -> CS(=O)C([SiH3])C1CC=CCC1: -161.4 | -96.0
C=CC([SiH3])S(C)=O + C -> C=C + CC([SiH3])S(C)=O: 24.7 | 22.7
C=CC([SiH3])S(C)=O + ClCl -> C=CC([SiH3])(Cl)S(C)=O + Cl: -117.2 | -112.9
C=CC([SiH3])S(C)=O + Cl -> CC(Cl)C([SiH3])S(C)=O: -65.1 | -16.9